# Conformers of CC(=O)C[C@H](N)C(=O)NCNC(C)=O, computed (gas phase, atoms numbered as in the SMILES, hydrogens last, from a machine-learned potential, ±0.1 kcal/mol)

conformer: shape, energy above the lowest (kcal/mol)
1: C1-C2-C4-C5 -175°; C2-C4-C5-N6 -68°; C4-C5-N6-H21 58°; C4-C5-C7-O8 -71°; C5-C7-N9-C10 -172°; hydrogen bond N6-H···O3 2.26 Å, 0.00
2: C1-C2-C4-C5 -178°; C2-C4-C5-N6 -67°; C4-C5-N6-H21 70°; C4-C5-C7-O8 -39°; C5-C7-N9-C10 173°, 0.09
3: C1-C2-C4-C5 -134°; C2-C4-C5-N6 -163°; C4-C5-N6-H21 -47°; C4-C5-C7-O8 -28°; C5-C7-N9-C10 172°, 0.89
4: C1-C2-C4-C5 -136°; C2-C4-C5-N6 -164°; C4-C5-N6-H21 72°; C4-C5-C7-O8 -23°; C5-C7-N9-C10 -177°, 0.92
5: C1-C2-C4-C5 -177°; C2-C4-C5-N6 -157°; C4-C5-N6-H21 -82°; C4-C5-C7-O8 100°; C5-C7-N9-C10 180°; hydrogen bond N9-H···O3 2.14 Å, 1.33